Geometry, computed (gas phase, Å, at the energy minimum)

17
C7H6N2O2
H -0.7834 -3.3195 0.1197
C 0.6991 -2.1151 0.8841
C 0.2858 0.2198 0.3705
O -2.3133 -1.7259 -1.0267
H 0.0207 2.1156 1.2880
O 1.3259 -3.0337 1.3677
C 0.1947 2.4118 -0.7722
C -1.3101 -1.4346 -0.4174
C -0.1610 2.9673 -1.7797
H -0.4559 3.4704 -2.6674
C 0.5743 1.6967 0.4444
N -0.4942 -2.3565 0.1980
H 1.9851 -0.4511 1.4494
H -1.3978 0.5616 -0.7807
H 1.6331 1.8372 0.6519
N -0.8758 -0.1323 -0.2694
C 1.0728 -0.7118 0.9400

Structure: C#CCc1cc(=O)[nH]c(=O)[nH]1